## Computed proton affinities (gas phase, 298.15 K, ±0.5 kcal/mol)

### COCC(=O)C=CCS

| ion formed | atom | proton affinity (kcal/mol) |
| --- | --- | --- |
| COCC(=[OH+])C=CCS | O | 211.0 |
| COCC(=O)C=CC[SH2+] | S | 188.4 |

### NC(=O)Nc1ccco1

| ion formed | atom | proton affinity (kcal/mol) |
| --- | --- | --- |
| NC(=[OH+])Nc1ccco1 | O | 211.1 |

### CCCC(O)C=O

| ion formed | atom | proton affinity (kcal/mol) |
| --- | --- | --- |
| CCCC(O)C=[OH+] | O | 192.6 |
| CCCC([OH2+])C=O | O | 188.7 |

### CCOC1CCCC1

| ion formed | atom | proton affinity (kcal/mol) |
| --- | --- | --- |
| CC[OH+]C1CCCC1 | O | 202.2 |

### COC(=O)C(C)CBr

| ion formed | atom | proton affinity (kcal/mol) |
| --- | --- | --- |
| COC(=[OH+])C(C)CBr | O | 201.4 |
| C[OH+]C(=O)C(C)CBr | O | 184.4 |

### CCCN=CC1CCC1

| ion formed | atom | proton affinity (kcal/mol) |
| --- | --- | --- |
| CCC[NH+]=CC1CCC1 | N | 230.1 |

### C#Cc1nccc(O)n1

| ion formed | atom | proton affinity (kcal/mol) |
| --- | --- | --- |
| C#Cc1nc(O)cc[nH+]1 | N | 218.3 |
| C#Cc1nccc(O)[nH+]1 | N | 210.2 |
| C#Cc1nccc([OH2+])n1 | O | 165.9 |

### CC(F)CC(N)=O

| ion formed | atom | proton affinity (kcal/mol) |
| --- | --- | --- |
| CC(F)CC(N)=[OH+] | O | 211.2 |

### CC(=O)CC(O)P(C)C

| ion formed | atom | proton affinity (kcal/mol) |
| --- | --- | --- |
| CC(=O)CC(O)[PH+](C)C | P | 227.9 |
| CC(=[OH+])CC(O)P(C)C | O | 208.4 |

### CO[SiH2]CN

| ion formed | atom | proton affinity (kcal/mol) |
| --- | --- | --- |
| CO[SiH2]C[NH3+] | N | 222.9 |

### NCCCCCS

| ion formed | atom | proton affinity (kcal/mol) |
| --- | --- | --- |
| [NH3+]CCCCCS | N | 226.7 |
| NCCCCC[SH2+] | S | 197.0 |